Calculated isomers of C9H6ClN5OS (gas phase, 298.15 K, ±0.012 eV):

isomer                          ΔH relative to the lowest isomer listed (eV)
Cc1nc(C=O)ccc1/C(Cl)=N\c1nnsn1  0.078
Cc1nc(C=O)ccc1/C(Cl)=N/c1nnsn1  0.000